Geometry, calculated (gas phase, Å, at the energy minimum)

**CN(C)[C@]1(C#N)C[C@H](S[C@@H]2CC[C@@H](CCO)OC2)CN1, C14H25N3O2S**

Rotational constants (GHz): 0.749, 0.114, 0.110

45
C14H25N3O2S
C -3.346 0.458 3.000
N -2.992 -0.955 3.046
C -3.624 -1.587 4.203
C -1.563 -1.169 3.016
C -0.904 -0.668 4.265
N -0.433 -0.219 5.222
C -0.872 -0.520 1.800
C 0.370 -1.397 1.568
S 0.573 -1.936 -0.148
C 0.644 -0.358 -1.029
C 0.634 -0.642 -2.527
C 0.816 0.658 -3.306
C 2.038 1.416 -2.811
C 2.212 2.783 -3.444
C 2.358 2.743 -4.948
O 3.451 1.888 -5.263
O 1.935 1.648 -1.408
C 1.892 0.439 -0.678
C 0.121 -2.652 2.448
N -1.270 -2.596 2.897
H -4.430 0.538 2.987
H -2.970 1.012 3.871
H -2.960 0.920 2.095
H -3.338 -1.101 5.145
H -3.342 -2.633 4.251
H -4.703 -1.511 4.086
H -1.568 -0.609 0.965
H -0.622 0.528 1.951
H 1.276 -0.887 1.889
H -0.238 0.232 -0.766
H 1.457 -1.324 -2.760
H -0.293 -1.142 -2.811
H -0.065 1.296 -3.184
H 0.925 0.436 -4.369
H 2.932 0.810 -3.001
H 3.094 3.251 -3.006
H 1.349 3.400 -3.186
H 2.540 3.754 -5.321
H 1.440 2.374 -5.415
H 3.593 1.909 -6.210
H 2.779 -0.171 -0.890
H 1.906 0.719 0.374
H 0.774 -2.623 3.319
H 0.304 -3.586 1.921
H -1.879 -2.928 2.156

**CN(C)[C@]1(C#N)C[C@@H](S[C@H]2CC[C@H](CCO)OC2)CN1, C14H25N3O2S**

Rotational constants (GHz): 0.991, 0.105, 0.103

45
C14H25N3O2S
C -4.765 -0.726 3.498
N -3.320 -0.619 3.697
C -2.913 -1.504 4.783
C -2.577 -0.869 2.479
C -2.869 -2.233 1.937
N -3.111 -3.313 1.599
C -1.046 -0.715 2.668
C -0.562 -0.031 1.373
S 0.772 -0.995 0.632
C 1.057 -0.058 -0.894
C 1.547 1.365 -0.660
C 1.932 2.005 -1.991
C 2.916 1.129 -2.748
C 3.264 1.675 -4.117
C 4.255 0.811 -4.883
O 3.681 -0.385 -5.374
O 2.365 -0.179 -2.927
C 2.098 -0.827 -1.696
C -1.835 0.086 0.513
N -2.955 0.101 1.451
H -5.257 -0.412 4.415
H -5.073 -1.754 3.268
H -5.079 -0.080 2.684
H -3.464 -1.223 5.677
H -1.852 -1.396 4.990
H -3.126 -2.558 4.562
H -0.880 -0.068 3.528
H -0.552 -1.669 2.847
H -0.184 0.963 1.610
H 0.130 -0.046 -1.473
H 0.783 1.962 -0.160
H 2.415 1.328 0.003
H 2.375 2.989 -1.827
H 1.045 2.142 -2.615
H 3.837 1.026 -2.154
H 2.351 1.782 -4.707
H 3.690 2.671 -3.979
H 5.119 0.594 -4.243
H 4.620 1.353 -5.754
H 3.176 -0.760 -4.645
H 1.744 -1.826 -1.939
H 3.023 -0.913 -1.110
H -1.855 0.975 -0.113
H -1.926 -0.792 -0.130
H -2.994 0.998 1.927